## Reaction enthalpies from bond strengths, calculated (isolated molecules, 298.15 K, bond dissociation enthalpies in kJ/mol, ±2 kJ/mol)

NNC1CCOC1O + hydrogen ([H][H]) -> hydrazine (NN) + OC1CCCO1: ΔH -40.6 kJ/mol
  broken: N-C in NNC1CCOC1O 285.8, H-H in hydrogen ([H][H]) 435.4
  formed: N-H in hydrazine (NN) 343.8, C-H in OC1CCCO1 418.0

CC(=O)Nn1cccc1 + methane (C) -> Cn1cccc1 + acetamide (CC(N)=O): ΔH -84.5 kJ/mol
  broken: N-N in CC(=O)Nn1cccc1 274.6, C-H in methane (C) 438.0
  formed: N-C in Cn1cccc1 330.2, N-H in acetamide (CC(N)=O) 466.9

CSc1coc(C(F)(F)F)n1 + methane (C) -> CSc1coc(C)n1 + fluoroform (FC(F)F): ΔH -20.8 kJ/mol
  broken: C-C in CSc1coc(C(F)(F)F)n1 461.1, C-H in methane (C) 438.0
  formed: C-C in CSc1coc(C)n1 473.8, C-H in fluoroform (FC(F)F) 446.1

CN(C)c1nc(C=O)c[nH]1 + hydrogen chloride (Cl) -> CN(C)c1nc(C=O)c(Cl)[nH]1 + hydrogen ([H][H]): ΔH 80.1 kJ/mol
  broken: C-H in CN(C)c1nc(C=O)c[nH]1 507.7, Cl-H in hydrogen chloride (Cl) 431.1
  formed: C-Cl in CN(C)c1nc(C=O)c(Cl)[nH]1 423.3, H-H in hydrogen ([H][H]) 435.4